Computed positions (Å) and forces (eV/Å, ±0.009), a distorted molecule. Atoms in the order of the SMILES, hydrogens last

**FC(F)(F)O/C=C/OCC1CC1**

Energy above the relaxed shape: 4.379 eV

F1: at (-2.403, 1.986, -3.032); force (3.831, 3.009, -5.705)
C2: at (-3.172, 1.751, -2.138); force (-3.465, -6.070, 3.966)
F3: at (-3.416, 0.355, -2.306); force (-1.045, 0.244, -0.763)
F4: at (-4.325, 2.351, -2.137); force (-0.201, 0.817, -0.758)
O5: at (-2.676, 1.789, -0.954); force (1.371, 2.093, 4.683)
C6: at (-1.527, 1.063, -0.614); force (0.753, 2.549, 4.365)
C7: at (-0.813, 1.283, 0.590); force (-7.487, 4.680, -1.648)
O8: at (0.232, 0.686, 1.026); force (-1.020, 2.996, 3.536)
C9: at (0.796, -0.085, 0.147); force (4.152, -6.541, 5.144)
C10: at (2.126, -0.644, 1.000); force (-5.780, -2.728, -3.689)
C11: at (2.556, -1.950, 0.445); force (4.407, 1.827, 5.586)
C12: at (1.893, -1.775, 1.913); force (2.483, -0.340, 1.073)
H13: at (-1.228, 0.509, -1.376); force (1.498, -2.724, -2.874)
H14: at (-1.397, 2.195, 1.304); force (2.186, -3.037, -1.836)
H15: at (0.228, -0.998, 0.084); force (-0.333, -0.301, -1.291)
H16: at (1.210, 0.366, -0.609); force (1.384, 2.327, -4.809)
H17: at (2.831, -0.018, 1.255); force (3.320, 3.445, 0.946)
H18: at (3.641, -2.212, 0.446); force (-0.896, 0.532, 0.236)
H19: at (2.095, -2.592, -0.116); force (-3.344, -2.741, -3.487)
H20: at (0.934, -2.167, 2.088); force (-1.243, -0.332, -0.398)
H21: at (2.479, -1.869, 2.915); force (-0.574, 0.294, -2.274)